**Enthalpies of isomers (computed, gas phase, 298.15 K)**

C12H12Cl2 (±0.2 kcal/mol)

isomer	enthalpy above the lowest of these (kcal/mol)
ClC/C(=C/c1ccc(Cl)cc1)C1CC1	0.3
ClC/C(=C\c1ccc(Cl)cc1)C1CC1	0.0

C6H11N3O2S2 (±0.6 kcal/mol)

isomer	enthalpy above the lowest of these (kcal/mol)
CC(C)(C)CS(=O)(=O)c1nnns1	32.1
CN(CS(C)(=O)=O)c1ncc(S)[nH]1	0.0

C14H26N4O (±0.3 kcal/mol)

isomer	enthalpy above the lowest of these (kcal/mol)
CN[C@@]1(NC=O)NCC[C@@H]2[C@@H]1[C@H]1CCCC[C@@]12CN	28.4
CN[C@@]1(NC=O)NCC[C@@H]2[C@@H]1[C@@H]1CCCC[C@@]21CN	7.7
CN[C@@]1(NC=O)NCC[C@@H]2[C@@H]1[C@H]1CCCC[C@]12CN	2.3
CN[C@@]1(NC=O)NCC[C@@H]2[C@H]1[C@H]1CCCC[C@@]12CN	0.0

C4H7NO3S (±0.19 kcal/mol)

isomer	enthalpy above the lowest of these (kcal/mol)
O=C(O)C/C(CS)=N\O	0.1
O=C(O)C/C(CS)=N/O	0.0

C12H15N (±0.2 kcal/mol)

isomer	enthalpy above the lowest of these (kcal/mol)
C=CC/N=C\CCc1ccccc1	3.2
C=CC/N=C/CCc1ccccc1	0.0

C11H12FNO (±0.2 kcal/mol)

isomer	enthalpy above the lowest of these (kcal/mol)
C=C[C@@H](O/C=C/N)c1ccc(F)cc1	3.6
C=C[C@@H](O/C=C\N)c1ccc(F)cc1	0.0

C7H11NO4 (±0.5 kcal/mol)

isomer	enthalpy above the lowest of these (kcal/mol)
C=CC[C@@H](C)OC(=O)C[N+](=O)[O-]	87.0
CO/C=N/OC(=O)CCC(C)=O	56.7
CCCC(=O)O/N=C/C(=O)OC	51.4
CCCC(=O)O/N=C\CC(=O)O	35.9
CC/C=N/OC(=O)CCC(=O)O	33.6
CC(=O)NCC(=O)OC[C@@H]1CO1	32.6
CC(=O)NCOC(=O)C[C@@H]1CO1	28.4
CC(=O)CC(=O)OC(=O)CCN	9.6
CC(=O)CCC(=O)OC(=O)CN	7.8
CC(=O)COC(=O)CNC(C)=O	3.4
CC(=O)CNC(=O)COC(C)=O	1.3
CC(=O)CC(=O)OCNC(C)=O	0.0

C13H24OS (±0.7 kcal/mol)

isomer	enthalpy above the lowest of these (kcal/mol)
CC(C)[C@@H]1CCCC[C@H]2COCS[C@@H]2C1	4.5
CCO[C@@]12CCCCSC[C@H]1CCCC2	0.0